**Isomers (calculated, isolated molecules, 298.15 K)**

C8H18O2Si (±0.2 kcal/mol)

| isomer | enthalpy above the lowest of these (kcal/mol) |
| --- | --- |
| C[Si](C)(C)CO/C=C/CCO | 0.7 |
| C[Si](C)(C)CO/C=C\CCO | 0.0 |

C9H11NOS (±0.5 kcal/mol)

| isomer | enthalpy above the lowest of these (kcal/mol) |
| --- | --- |
| COCC(=S)Cc1ccncc1 | 41.8 |
| CS[C@@H](C(N)=O)c1ccccc1 | 0.0 |
| C=C[C@@H](OC(C)=N)c1cccs1 | 36.1 |

C7H13OP (±0.4 kcal/mol)

| isomer | enthalpy above the lowest of these (kcal/mol) |
| --- | --- |
| CP(C)[C@@H]1CCCC1=O | 0.0 |
| C#CCC[C@@H](O)P(C)C | 45.9 |
| CP(C)(=O)/C=C/C1CC1 | 0.2 |
| C=C(C)[C@@H]1O[C@H]1P(C)C | 40.7 |
| C=COCC(=C)P(C)C | 40.1 |
| C=C/C=C/[C@@H](O)P(C)C | 30.1 |

C7H11N (±0.4 kcal/mol)

| isomer | enthalpy above the lowest of these (kcal/mol) |
| --- | --- |
| C=C(C)CC#CCN | 0.0 |
| C=CCC#CCCN | 1.6 |
| C=CCC#CN(C)C | 15.5 |

C13H16ClN7O3 (±0.3 kcal/mol)

| isomer | enthalpy above the lowest of these (kcal/mol) |
| --- | --- |
| CC(=O)Nc1onc(Cl)c1C(=O)[C@@H]1CCC[C@H]1NCc1nn[nH]n1 | 0.1 |
| CC(=O)Nc1onc(Cl)c1C(=O)[C@@H]1CCC[C@@H]1NCc1nn[nH]n1 | 0.0 |

C15H19NOS (±0.3 kcal/mol)

| isomer | enthalpy above the lowest of these (kcal/mol) |
| --- | --- |
| C(=N/c1ccccc1)/[C@@H]1CC[C@H]2CCSCO[C@H]21 | 3.3 |
| C(=N/c1ccccc1)/[C@@H]1CC[C@@H]2CCSCO[C@H]21 | 2.4 |
| C(=N\c1ccccc1)/[C@@H]1CC[C@@H]2CCSCO[C@H]21 | 0.0 |
| C(=N/c1ccccc1)/[C@@H]1CC[C@@H]2CCSCO[C@@H]21 | 4.4 |

C9H10N2O3 (±0.2 kcal/mol)

| isomer | enthalpy above the lowest of these (kcal/mol) |
| --- | --- |
| C/N=C(/O)Cc1ccc([N+](=O)[O-])cc1 | 0.0 |
| C/N=C(\O)Cc1ccc([N+](=O)[O-])cc1 | 0.6 |

C9H15F3N2O (±0.2 kcal/mol)

| isomer | enthalpy above the lowest of these (kcal/mol) |
| --- | --- |
| CC(C)([C@@H]1NCC[C@@H]1C(N)=O)C(F)(F)F | 1.2 |
| CC(C)([C@@H]1NCC[C@H]1C(N)=O)C(F)(F)F | 0.0 |